**Calculated isomers (isolated molecules, 298.15 K)**

**C6H11N5 (±0.5 kcal/mol)**

isomer	relative enthalpy (kcal/mol)
C(Cc1nnn[nH]1)C[C@@H]1CN1	19.3
CCCc1cnc(NN)nn1	10.1
Cc1nncnc1N(C)CN	0.0

**C13H20NOP (±0.3 kcal/mol)**

isomer	relative enthalpy (kcal/mol)
CO/C(CP(C)C)=N\Cc1ccc(C)cc1	4.5
CO/C(CP(C)C)=N/Cc1ccc(C)cc1	0.0

**C11H18N4O2S2 (±0.8 kcal/mol)**

isomer	relative enthalpy (kcal/mol)
CCO[C@@](C/C=N/O)(c1nnns1)[C@@H]1CCCCS1	61.0
O=S(=O)(N[C@@H]1CCCc2[nH]nnc21)[C@H]1CCCCS1	4.4
CCN(C(=O)[C@@H](SC)S[C@H]1CCCO1)c1nc[nH]n1	0.0

**C9H20S (±0.5 kcal/mol)**

isomer	relative enthalpy (kcal/mol)
CSCC(C)(C)C(C)(C)C	5.0
CSC[C@@H](C)CC(C)(C)C	2.7
CC(C)(C)CCCCCS	1.4
CC(C)CSCC(C)(C)C	0.0

**C15H16ClN3O2S3 (±0.3 kcal/mol)**

isomer	relative enthalpy (kcal/mol)
N#C[C@@]1(S(N)(=O)=O)CC[C@H](S)[C@@H](Cl)[C@@H]1Cc1ccc2ncsc2c1	4.6
N#C[C@@]1(S(N)(=O)=O)CC[C@@H](S)[C@H](Cl)[C@@H]1Cc1ccc2ncsc2c1	4.0
N#C[C@@]1(S(N)(=O)=O)CC[C@@H](S)[C@@H](Cl)[C@@H]1Cc1ccc2ncsc2c1	2.7
N#C[C@@]1(S(N)(=O)=O)CC[C@@H](S)[C@@H](Cl)[C@H]1Cc1ccc2ncsc2c1	0.0

**C12H10N4O2S (±0.3 kcal/mol)**

isomer	relative enthalpy (kcal/mol)
C=C/C(=N/OC#CC)c1csc(Cc2ncno2)n1	0.8
C=C/C(=N\OC#CC)c1csc(Cc2ncno2)n1	0.0

**C12H15BN4O4 (±0.9 kcal/mol)**

isomer	relative enthalpy (kcal/mol)
CC(C)(C)c1cccc(B(O)O)c1NC(=O)c1nnon1	18.4
COc1ccc(N(COCB(O)O)c2cncnc2)nc1	0.0

**C14H23N3O (±0.3 kcal/mol)**

isomer	relative enthalpy (kcal/mol)
CC(C)c1ccccc1CN[C@@H]1NCC[C@H](O)N1	0.9
CC(C)c1ccccc1CN[C@@H]1NCC[C@@H](O)N1	0.0